Geometry (computed, gas phase, Å, at the energy minimum):

O=C1OC[C@H](C2CCC2)[C@H]1CCO, C10H16O3:

29
O=C1OC[C@H](C2CCC2)[C@H]1CCO C10H16O3
O -0.56 -3.49 -0.55
C -0.61 -2.32 -0.79
O -1.37 -1.84 -1.78
C -1.22 -0.41 -1.89
C -0.68 0.04 -0.54
C 0.08 1.35 -0.62
C -0.68 2.61 -1.09
C 0.18 3.43 -0.09
C 0.46 2.11 0.67
C 0.14 -1.18 -0.11
C 0.35 -1.32 1.40
C 1.33 -2.41 1.83
O 0.77 -3.70 1.89
H -2.18 0.01 -2.15
H -0.50 -0.20 -2.69
H -1.52 0.16 0.15
H 0.97 1.21 -1.24
H -1.72 2.57 -0.76
H -0.64 2.88 -2.14
H 1.08 3.81 -0.57
H -0.30 4.24 0.45
H 1.45 1.96 1.09
H -0.29 1.94 1.44
H 1.12 -1.14 -0.60
H -0.61 -1.50 1.89
H 0.73 -0.37 1.76
H 1.67 -2.19 2.84
H 2.21 -2.38 1.17
H 0.35 -3.88 1.04

Rotational constants (GHz): 1.304, 0.501, 0.374

O=C1OC[C@H](C2CCC2)[C@@H]1CCO, C10H16O3:

29
O=C1OC[C@H](C2CCC2)[C@@H]1CCO C10H16O3
O 0.59 -2.81 -1.34
C 0.40 -2.15 -0.35
O -0.46 -2.54 0.60
C -0.47 -1.58 1.67
C 0.04 -0.28 1.06
C -1.10 0.50 0.43
C -2.23 0.99 1.36
C -2.30 2.28 0.52
C -0.88 1.98 0.01
C 1.06 -0.84 0.05
C 1.48 0.08 -1.08
C 2.63 -0.43 -1.95
O 2.22 -1.29 -2.99
H -1.49 -1.52 2.04
H 0.18 -1.95 2.47
H 0.52 0.34 1.82
H -1.53 -0.06 -0.41
H -3.13 0.38 1.45
H -1.84 1.19 2.36
H -3.04 2.19 -0.28
H -2.47 3.22 1.05
H -0.65 2.19 -1.03
H -0.13 2.44 0.65
H 1.95 -1.14 0.61
H 1.80 1.02 -0.63
H 0.64 0.31 -1.74
H 3.12 0.41 -2.43
H 3.38 -0.92 -1.31
H 1.70 -2.00 -2.60

Rotational constants (GHz): 1.196, 0.561, 0.431

COC(=O)[C@H]1[C@H]2CCC[C@H]21, C8H12O2:

22
COC(=O)[C@H]1[C@H]2CCC[C@H]21 C8H12O2
C 2.54 -0.78 -1.64
O 1.17 -0.99 -1.27
C 0.96 -1.02 0.06
O 1.84 -0.88 0.87
C -0.47 -1.28 0.39
C -1.24 -0.42 1.34
C -0.70 0.96 1.66
C -0.39 1.59 0.29
C -1.33 0.91 -0.72
C -1.62 -0.46 -0.12
H 2.55 -0.79 -2.72
H 2.89 0.17 -1.26
H 3.16 -1.58 -1.24
H -0.67 -2.34 0.45
H -1.85 -0.92 2.09
H 0.17 0.93 2.30
H -1.48 1.53 2.16
H 0.65 1.41 0.02
H -0.52 2.67 0.30
H -0.90 0.85 -1.71
H -2.27 1.46 -0.79
H -2.50 -0.99 -0.46

Rotational constants (GHz): 2.324, 1.075, 1.020

SCC[C@H](Br)CCl, C4H8BrClS:

15
SCC[C@H](Br)CCl C4H8BrClS
S -0.84 -1.37 -2.19
C -0.59 -1.67 -0.42
C -0.44 -0.40 0.41
C 0.73 0.48 0.01
Br 2.42 -0.47 0.31
C 0.83 1.77 0.79
Cl -0.57 2.82 0.42
H -2.00 -0.72 -2.07
H -1.42 -2.26 -0.03
H 0.31 -2.28 -0.36
H -0.32 -0.68 1.47
H -1.34 0.20 0.33
H 0.71 0.68 -1.06
H 1.72 2.32 0.53
H 0.82 1.58 1.86

Rotational constants (GHz): 0.951, 0.881, 0.501